# Isomers, computed (gas phase, 298.15 K)

## C5H3FN2O2 (±0.8 kJ/mol)

| isomer | relative enthalpy (kJ/mol) |
| --- | --- |
| N#C[C@@H]1C(=O)NC(=O)[C@@H]1F | 7 |
| N#C[C@@H]1C(=O)NC(=O)[C@H]1F | 0 |

## C7H10O3 (±0.8 kJ/mol)

| isomer | relative enthalpy (kJ/mol) |
| --- | --- |
| CC(=O)OC/C=C\CC=O | 0 |
| CC(=O)OC/C=C/CC=O | 0 |

## C7H8OS2 (±1.9 kJ/mol)

| isomer | relative enthalpy (kJ/mol) |
| --- | --- |
| CSc1cscc1C(C)=O | 3 |
| CC(=O)Cc1ccc(S)s1 | 0 |